Computed geometry (isolated molecules, Å, at the energy minimum)

14
C5H7NO
C -0.2966 0.4235 0.2479
O -2.2633 -0.6625 3.0499
H -1.6048 1.3521 1.6173
H 2.1802 0.2427 -2.7925
C -1.5003 -0.7443 2.1110
N 1.1981 -0.7796 -1.2765
C -1.1359 0.4290 1.3017
H 0.2327 -1.7031 0.2155
H 1.9180 1.2130 -1.3430
C 1.4762 0.4577 -1.9952
H -1.0573 -1.7134 1.8409
H -0.1183 1.3636 -0.2567
C 0.4003 -0.7522 -0.2790
H 0.5711 0.8736 -2.4412

Structure: C/N=C\C=C/C=O

14
C5H7NO
C 1.0716 -0.0845 -0.7657
H 2.0428 0.3993 -0.6877
H -1.1956 -0.8175 -2.0444
H 1.3811 1.5811 1.3498
H -1.5479 0.9130 2.2170
N 0.8986 -0.8717 -1.7551
H -0.3514 -2.1858 -2.7689
O -0.3596 2.1829 3.2359
H -0.8734 -0.2006 0.2607
C 0.1113 0.2504 0.2854
C -0.3898 -1.5389 -1.8985
C 0.4122 1.1022 1.2784
C -0.5727 1.4214 2.3196
H -0.6272 -2.1514 -1.0268

Structure: C/N=C\C=C\C=O

13
C4H3BrF2N2O
C -0.5188 -0.2112 -0.2208
H 2.3414 -0.4554 1.6598
C 1.6708 0.0752 0.9895
F -0.1196 -1.1844 1.8398
Br -2.2255 2.3965 -2.4781
H 2.1869 0.3263 0.0678
N -0.4841 0.9663 -0.7553
F 0.9409 -1.9765 0.1123
C 0.5115 -0.8252 0.6917
O -1.5928 -0.9315 -0.5293
H 1.3179 0.9876 1.4602
N -2.3690 -0.1289 -1.3759
C -1.6597 0.9612 -1.4618

Structure: CC(F)(F)c1nc(Br)no1

27
C10H11NO4S
H -2.6166 4.3933 -0.8842
C 0.1593 -0.3871 0.1927
C 0.9390 -0.0237 1.2897
H -0.7944 0.4700 -2.2983
C -0.8582 1.1823 -1.4771
H 0.6420 0.8160 1.9034
C 2.0913 -0.7294 1.6095
C 0.5453 -1.4774 -0.5906
H 2.7055 -0.4640 2.4550
H -2.0007 3.2688 0.3290
C 1.6922 -2.1951 -0.2837
S -2.2141 2.2985 -1.8851
H -0.8866 4.0198 -0.8447
O -3.0339 -0.4625 0.8161
H -3.7576 -1.0842 0.6628
C 2.4460 -1.8049 0.8124
C -1.8846 3.6118 -0.6969
H -1.2591 1.1299 0.6451
O 3.9515 -3.5061 0.4269
C -1.0672 0.4264 -0.1632
C -2.2711 -0.4829 -0.2895
H -0.0638 -1.7732 -1.4332
N 3.6610 -2.5602 1.1433
O 4.3067 -2.1958 2.1150
O -2.5118 -1.1726 -1.2447
H 2.0048 -3.0422 -0.8730
H 0.0750 1.7445 -1.4367

Structure: CSC[C@@H](C(=O)O)c1ccc([N+](=O)[O-])cc1

22
C9H10BrNO
H 1.0053 1.9081 1.1567
H -0.3776 -2.6444 1.7670
C 0.0855 -1.6831 1.5892
H 1.8131 -0.6712 -1.0938
H -0.7296 3.6365 0.8076
N 0.7441 -1.6903 0.3399
H -0.7457 -0.4775 -1.9312
H 2.0536 -0.0794 0.5506
C 0.2446 1.7683 0.3993
C 1.0723 -2.8920 -0.2321
H -0.6095 -0.8554 1.6660
O 0.7663 -3.9742 0.2111
C -0.7400 0.4270 -1.3359
Br 1.3457 -1.4130 3.0907
C 1.3053 -0.4437 -0.1566
C -1.7139 2.5539 -0.7617
C -1.7167 1.3934 -1.5320
C 0.2509 0.6101 -0.3711
C -0.7339 2.7399 0.2043
H 1.6325 -2.7643 -1.1691
H -2.4778 1.2453 -2.2849
H -2.4744 3.3062 -0.9138

Structure: O=CN(CBr)Cc1ccccc1

19
C7H10O2
C 0.1550 1.7447 0.8368
H -0.5285 -4.6999 0.6623
C -0.9425 -1.0306 0.1661
H -1.0098 3.3483 0.0671
H 0.7247 3.5706 -0.0990
H -1.3212 -0.5775 1.0815
C -0.0538 3.2044 0.5664
H 0.2399 -0.6078 -2.3196
C -0.6509 -3.6557 0.5177
H 1.1014 -0.5517 0.6149
H 1.0992 -1.9170 -1.4952
H -0.0369 3.7497 1.5028
O 0.2806 1.2471 1.9261
H 1.8875 -0.3493 -1.7304
H -1.6580 -0.8304 -0.6335
C -0.8034 -2.4707 0.3605
C 0.3915 -0.3776 -0.1919
C 0.9408 -0.8410 -1.5187
O 0.1845 1.0446 -0.3140

Structure: C#CC[C@@H](C)OC(C)=O